## Conformers, computed (gas phase, atoms numbered as in the SMILES, hydrogens last, ±0.004 eV)

### CS(=O)(=O)[C@@H](c1ccncn1)[C@]12CCOC[C@@H]1CC2

conformer,shape,relative energy (eV)
1,C1-S2-C5-C6 52°; S2-C5-C6-C7 70°; S2-C5-C12-C13 174°,0.000
2,C1-S2-C5-C6 47°; S2-C5-C6-C7 56°; S2-C5-C12-C13 -77°,0.018
3,C1-S2-C5-C6 -65°; S2-C5-C6-C7 -91°; S2-C5-C12-C13 170°,0.060
4,C1-S2-C5-C6 50°; S2-C5-C6-C7 -105°; S2-C5-C12-C13 174°,0.113

### CS(=O)(=O)[C@@H](c1ccncn1)[C@]12CCOC[C@H]1CC2

conformer,shape,relative energy (eV)
1,C1-S2-C5-C6 47°; S2-C5-C6-C7 55°; S2-C5-C12-C13 60°,0.000
2,C1-S2-C5-C6 -75°; S2-C5-C6-C7 -110°; S2-C5-C12-C13 155°; C5 on C12 axial; C19 on C12 axial; C18 on C17 axial,0.018
3,C1-S2-C5-C6 163°; S2-C5-C6-C7 41°; S2-C5-C12-C13 -68°,0.040
4,C1-S2-C5-C6 63°; S2-C5-C6-C7 51°; S2-C5-C12-C13 -59°,0.068
5,C1-S2-C5-C6 38°; S2-C5-C6-C7 -121°; S2-C5-C12-C13 62°,0.109

### CC/C=C\N(C)CCl

conformer,shape,relative energy (eV)
1,C1-C2-C3-C4 142°; C3-C4-N5-C6 -158°; C4-N5-C7-Cl8 70°,0.000
2,C1-C2-C3-C4 114°; C3-C4-N5-C6 -70°; C4-N5-C7-Cl8 70°,0.008
3,C1-C2-C3-C4 93°; C3-C4-N5-C6 153°; C4-N5-C7-Cl8 79°,0.028
4,C1-C2-C3-C4 94°; C3-C4-N5-C6 8°; C4-N5-C7-Cl8 -79°,0.030
5,C1-C2-C3-C4 134°; C3-C4-N5-C6 -2°; C4-N5-C7-Cl8 79°,0.039

### C=Cc1cccc(NCN)c1

conformer,shape,relative energy (eV)
1,C1-C2-C3-C4 175°; C6-C7-N8-C9 -160°; C7-N8-C9-N10 61°; N8-C9-N10-H21 61°,0.000
2,C1-C2-C3-C4 5°; C6-C7-N8-C9 23°; C7-N8-C9-N10 61°; N8-C9-N10-H21 60°,0.006
3,C1-C2-C3-C4 -4°; C6-C7-N8-C9 26°; C7-N8-C9-N10 60°; N8-C9-N10-H21 60°,0.006
4,C1-C2-C3-C4 169°; C6-C7-N8-C9 26°; C7-N8-C9-N10 60°; N8-C9-N10-H21 60°,0.009
5,C1-C2-C3-C4 176°; C6-C7-N8-C9 -167°; C7-N8-C9-N10 -86°; N8-C9-N10-H21 61°,0.033